Calculated bond lengths and angles (gas phase, atoms numbered as in the SMILES, hydrogens last)

O=C1[C@@H](O)CC[C@@H]1c1ccco1

bond     length (Å)
O1=C2    1.205
C2-C3    1.516
C3-O4    1.398
C3-C5    1.520
C5-C6    1.535
C6-C7    1.541
C7-C8    1.480
C8:C9    1.356
C9:C10   1.433
C10:C11  1.353
C11:O12  1.362
C7-C2    1.532
O12:C8   1.365

angle      value (degrees)
O1-C2-C3   123.9
O1-C2-C7   127.0
C3-C2-C7   108.9
C2-C3-O4   112.4
C2-C3-C5   102.5
O4-C3-C5   115.3
C3-C5-C6   102.3
C5-C6-C7   104.4
C6-C7-C8   116.3
C6-C7-C2   103.3
C8-C7-C2   113.5
C7-C8-C9   133.6
C7-C8-O12  116.2
C9-C8-O12  110.2

O=C1[C@@H](OC(F)(F)F)CC[C@@H]1c1ccccc1

bond     length (Å)
O1=C2    1.199
C2-C3    1.533
C3-O4    1.423
O4-C5    1.338
C5-F6    1.336
C5-F7    1.342
C5-F8    1.317
C3-C9    1.519
C9-C10   1.532
C10-C11  1.537
C11-C12  1.501
C12:C13  1.392
C13:C14  1.391
C14:C15  1.389
C15:C16  1.392
C16:C17  1.388
C11-C2   1.530
C17:C12  1.396

angle      value (degrees)
O1-C2-C3   125.0
O1-C2-C11  127.0
C3-C2-C11  108.0
C2-C3-O4   109.5
C2-C3-C9   104.1
O4-C3-C9   115.2
C3-O4-C5   115.3
O4-C5-F6   112.6
O4-C5-F7   112.4
O4-C5-F8   108.4
F6-C5-F7   106.3
F6-C5-F8   108.6
F7-C5-F8   108.4
C3-C9-C10  102.2

O=C1[C@@H](OC(F)(F)F)CC[C@H]1c1cccs1

bond     length (Å)
O1=C2    1.201
C2-C3    1.536
C3-O4    1.425
O4-C5    1.339
C5-F6    1.337
C5-F7    1.318
C5-F8    1.341
C3-C9    1.520
C9-C10   1.533
C10-C11  1.536
C11-C12  1.509
C12:C13  1.368
C13:C14  1.423
C14:C15  1.363
C15:S16  1.712
C11-C2   1.525
S16:C12  1.725

angle      value (degrees)
O1-C2-C3   124.6
O1-C2-C11  127.0
C3-C2-C11  108.4
C2-C3-O4   108.3
C2-C3-C9   104.6
O4-C3-C9   115.5
C3-O4-C5   115.4
O4-C5-F6   112.6
O4-C5-F7   108.3
O4-C5-F8   112.5
F6-C5-F7   108.5
F6-C5-F8   106.3
F7-C5-F8   108.5
C3-C9-C10  102.2